# Conformers (calculated, gas phase, atoms numbered as in the SMILES, hydrogens last, machine-learned potential, ±0.4 kJ/mol)

## O=CCC[C@H]1CO1

conformer: shape | energy above the lowest (kJ/mol)
1: O1-C2-C3-C4 -2°; C2-C3-C4-C5 -71°; C3-C4-C5-C6 -140° | 0.0
2: O1-C2-C3-C4 1°; C2-C3-C4-C5 -180°; C3-C4-C5-C6 -140° | 1.6
3: O1-C2-C3-C4 -9°; C2-C3-C4-C5 -74°; C3-C4-C5-C6 100° | 4.0
4: O1-C2-C3-C4 2°; C2-C3-C4-C5 69°; C3-C4-C5-C6 89° | 4.5
5: O1-C2-C3-C4 -1°; C2-C3-C4-C5 179°; C3-C4-C5-C6 94° | 5.7

## O=CCCC=O

1: O1-C2-C3-C4 8°; C2-C3-C4-C5 71°; C3-C4-C5-O6 10° | 0.0
2: O1-C2-C3-C4 0°; C2-C3-C4-C5 -180°; C3-C4-C5-O6 0° | 1.9
3: O1-C2-C3-C4 4°; C2-C3-C4-C5 -171°; C3-C4-C5-O6 -118° | 9.4
4: O1-C2-C3-C4 -117°; C2-C3-C4-C5 180°; C3-C4-C5-O6 116° | 15.0

## O=[N+]([O-])CCC(F)(F)F

1: O1-N2-C4-C5 -142°; N2-C4-C5-C6 77°; C4-C5-C6-F7 62° | 0.0
2: O1-N2-C4-C5 -89°; N2-C4-C5-C6 180°; C4-C5-C6-F7 -180° | 0.2

## O=[N+]([O-])CCC1CC1

1: O1-N2-C4-C5 -116°; N2-C4-C5-C6 62°; C4-C5-C6-C7 -87° | 0.0
2: O1-N2-C4-C5 -58°; N2-C4-C5-C6 -60°; C4-C5-C6-C7 -79° | 1.6
3: O1-N2-C4-C5 -89°; N2-C4-C5-C6 180°; C4-C5-C6-C7 -152° | 2.6
4: O1-N2-C4-C5 -54°; N2-C4-C5-C6 -69°; C4-C5-C6-C7 54° | 12.0
5: O1-N2-C4-C5 88°; N2-C4-C5-C6 176°; C4-C5-C6-C7 29° | 12.3